Calculated reaction enthalpies from bond strengths (gas phase, 298.15 K, bond dissociation enthalpies in kJ/mol, machine-learned potential, ±2 kJ/mol):

CC(C)c1cc(Cc2ccccc2)ncn1 + chloromethane (CCl) -> Cc1cc(Cc2ccccc2)ncn1 + CC(C)Cl: ΔH -13.8 kJ/mol
  broken: C-C in CC(C)c1cc(Cc2ccccc2)ncn1 411.7, C-Cl in chloromethane (CCl) 349.7
  formed: C-C in Cc1cc(Cc2ccccc2)ncn1 418.4, C-Cl in CC(C)Cl 356.8

CCc1cc(C(C)C)nc(O)n1 + chlorine (ClCl) -> hydrogen chloride (Cl) + CCc1nc(O)nc(C(C)C)c1Cl: ΔH -112.7 kJ/mol
  broken: H-C in CCc1cc(C(C)C)nc(O)n1 482.8, Cl-Cl in chlorine (ClCl) 242.0
  formed: H-Cl in hydrogen chloride (Cl) 431.1, C-Cl in CCc1nc(O)nc(C(C)C)c1Cl 406.4

CCc1cc(C(C)C)nc(S)n1 + methane (C) -> CCc1cc(C(C)C)nc(SC)n1 + hydrogen ([H][H]): ΔH 54.5 kJ/mol
  broken: S-H in CCc1cc(C(C)C)nc(S)n1 373.5, C-H in methane (C) 438.0
  formed: S-C in CCc1cc(C(C)C)nc(SC)n1 321.6, H-H in hydrogen ([H][H]) 435.4

CCc1cc(C)nc(CN)n1 + water (O) -> hydroxylamine (NO) + CCc1cc(C)nc(C)n1: ΔH 163.1 kJ/mol
  broken: N-C in CCc1cc(C)nc(CN)n1 320.6, O-H in water (O) 496.4
  formed: N-O in hydroxylamine (NO) 265.9, C-H in CCc1cc(C)nc(C)n1 388.0